Bond strengths (calculated, isolated molecules, 298.15 K, from a machine-learned potential, ±0.5 kcal/mol):

CCCN=C=N

{"bond": "C-N", "radicals_formed": "[CH2]CC + [N]=C=N", "bond_dissociation_enthalpy_kcal_per_mol": 75.1}
{"bond": "C-C", "radicals_formed": "[CH2]C + [CH2]N=C=N", "bond_dissociation_enthalpy_kcal_per_mol": 82.6}
{"bond": "N-H", "radicals_formed": "CCCN=C=[N] + [H]", "bond_dissociation_enthalpy_kcal_per_mol": 88.4}
{"bond": "C-C", "radicals_formed": "[CH3] + [CH2]CN=C=N", "bond_dissociation_enthalpy_kcal_per_mol": 90.9}
{"bond": "C-H", "radicals_formed": "CC[CH]N=C=N + [H]", "bond_dissociation_enthalpy_kcal_per_mol": 92.1}
{"bond": "C-H", "radicals_formed": "C[CH]CN=C=N + [H]", "bond_dissociation_enthalpy_kcal_per_mol": 100.0}
{"bond": "C-H", "radicals_formed": "[CH2]CCN=C=N + [H]", "bond_dissociation_enthalpy_kcal_per_mol": 101.6}

CCc1cncc(S)c1

{"bond": "C-C", "radicals_formed": "[CH3] + [CH2]c1cncc(S)c1", "bond_dissociation_enthalpy_kcal_per_mol": 78.0}
{"bond": "S-H", "radicals_formed": "CCc1cncc([S])c1 + [H]", "bond_dissociation_enthalpy_kcal_per_mol": 80.6}
{"bond": "C-H", "radicals_formed": "C[CH]c1cncc(S)c1 + [H]", "bond_dissociation_enthalpy_kcal_per_mol": 87.4}
{"bond": "C-S", "radicals_formed": "CCc1c[c]cnc1 + [SH]", "bond_dissociation_enthalpy_kcal_per_mol": 87.8}
{"bond": "C-H", "radicals_formed": "[CH2]Cc1cncc(S)c1 + [H]", "bond_dissociation_enthalpy_kcal_per_mol": 102.1}
{"bond": "C-C", "radicals_formed": "[CH2]C + Sc1c[c]cnc1", "bond_dissociation_enthalpy_kcal_per_mol": 103.1}
{"bond": "C-H", "radicals_formed": "CCc1cn[c]c(S)c1 + [H]", "bond_dissociation_enthalpy_kcal_per_mol": 107.2}
{"bond": "C-H", "radicals_formed": "CCc1[c]ncc(S)c1 + [H]", "bond_dissociation_enthalpy_kcal_per_mol": 107.6}
{"bond": "C-H", "radicals_formed": "CCc1[c]c(S)cnc1 + [H]", "bond_dissociation_enthalpy_kcal_per_mol": 112.3}

C=C(C)C(=O)C1CO1

{"bond": "C-C", "radicals_formed": "C=C(C)[C]=O + [CH]1CO1", "bond_dissociation_enthalpy_kcal_per_mol": 86.0}
{"bond": "C-H", "radicals_formed": "[CH2]C(=C)C(=O)C1CO1 + [H]", "bond_dissociation_enthalpy_kcal_per_mol": 89.9}
{"bond": "C-C", "radicals_formed": "C=[C]C + O=[C]C1CO1", "bond_dissociation_enthalpy_kcal_per_mol": 93.2}
{"bond": "C-H", "radicals_formed": "C=C(C)C(=O)[C]1CO1 + [H]", "bond_dissociation_enthalpy_kcal_per_mol": 95.3}
{"bond": "C-C", "radicals_formed": "C=[C]C(=O)C1CO1 + [CH3]", "bond_dissociation_enthalpy_kcal_per_mol": 98.9}
{"bond": "C-H", "radicals_formed": "C=C(C)C(=O)C1[CH]O1 + [H]", "bond_dissociation_enthalpy_kcal_per_mol": 103.7}
{"bond": "C-H", "radicals_formed": "[CH]=C(C)C(=O)C1CO1 + [H]", "bond_dissociation_enthalpy_kcal_per_mol": 110.8}